**Computed effects of one substituent (isolated molecules, 298.15 K, ±3 kJ/mol)**

**Bond dissociation enthalpy**

substituent: molecule | product | bond dissociation enthalpy (kJ/mol)
acetoxy: CC(=O)OCOC(=O)C(O)c1ccccc1 | CC(=O)OCOC(=O)C([O])c1ccccc1 + [H] | 468
bromo: O=C(OCBr)C(O)c1ccccc1 | [O]C(C(=O)OCBr)c1ccccc1 + [H] | 459
fluoro: O=C(OCF)C(O)c1ccccc1 | [O]C(C(=O)OCF)c1ccccc1 + [H] | 461
nitro: O=C(OC[N+](=O)[O-])C(O)c1ccccc1 | [O]C(C(=O)OC[N+](=O)[O-])c1ccccc1 + [H] | 459
carboxy: O=C(O)COC(=O)C(O)c1ccccc1 | [O]C(C(=O)OCC(=O)O)c1ccccc1 + [H] | 460
trifluoromethyl: O=C(OCC(F)(F)F)C(O)c1ccccc1 | [O]C(C(=O)OCC(F)(F)F)c1ccccc1 + [H] | 461
hydroxymethyl: O=C(OCCO)C(O)c1ccccc1 | [O]C(C(=O)OCCO)c1ccccc1 + [H] | 468
hydroxy: O=C(OCO)C(O)c1ccccc1 | [O]C(C(=O)OCO)c1ccccc1 + [H] | 461
carbamoyl: NC(=O)COC(=O)C(O)c1ccccc1 | NC(=O)COC(=O)C([O])c1ccccc1 + [H] | 466
acetamido: CC(=O)NCOC(=O)C(O)c1ccccc1 | CC(=O)NCOC(=O)C([O])c1ccccc1 + [H] | 462
phenyl: O=C(OCc1ccccc1)C(O)c1ccccc1 | [O]C(C(=O)OCc1ccccc1)c1ccccc1 + [H] | 462
formyl: O=CCOC(=O)C(O)c1ccccc1 | [O]C(C(=O)OCC=O)c1ccccc1 + [H] | 462
tert-butyl: CC(C)(C)COC(=O)C(O)c1ccccc1 | CC(C)(C)COC(=O)C([O])c1ccccc1 + [H] | 464
methoxy: COCOC(=O)C(O)c1ccccc1 | COCOC(=O)C([O])c1ccccc1 + [H] | 464
dimethylamino: CN(C)COC(=O)C(O)c1ccccc1 | CN(C)COC(=O)C([O])c1ccccc1 + [H] | 468
H: COC(=O)C(O)c1ccccc1 | COC(=O)C([O])c1ccccc1 + [H] | 462
ethynyl: C#CCOC(=O)C(O)c1ccccc1 | C#CCOC(=O)C([O])c1ccccc1 + [H] | 461
amino: NCOC(=O)C(O)c1ccccc1 | NCOC(=O)C([O])c1ccccc1 + [H] | 463
methylthio: CSCOC(=O)C(O)c1ccccc1 | CSCOC(=O)C([O])c1ccccc1 + [H] | 462
methoxycarbonyl: COC(=O)COC(=O)C(O)c1ccccc1 | COC(=O)COC(=O)C([O])c1ccccc1 + [H] | 462
methylsulfonyl: CS(=O)(=O)COC(=O)C(O)c1ccccc1 | CS(=O)(=O)COC(=O)C([O])c1ccccc1 + [H] | 464
methyl: CCOC(=O)C(O)c1ccccc1 | CCOC(=O)C([O])c1ccccc1 + [H] | 463
chloro: O=C(OCCl)C(O)c1ccccc1 | [O]C(C(=O)OCCl)c1ccccc1 + [H] | 460
acetyl: CC(=O)COC(=O)C(O)c1ccccc1 | CC(=O)COC(=O)C([O])c1ccccc1 + [H] | 464
mercapto: O=C(OCS)C(O)c1ccccc1 | [O]C(C(=O)OCS)c1ccccc1 + [H] | 460
isopropyl: CC(C)COC(=O)C(O)c1ccccc1 | CC(C)COC(=O)C([O])c1ccccc1 + [H] | 467
cyclopropyl: O=C(OCC1CC1)C(O)c1ccccc1 | [O]C(C(=O)OCC1CC1)c1ccccc1 + [H] | 463
ethyl: CCCOC(=O)C(O)c1ccccc1 | CCCOC(=O)C([O])c1ccccc1 + [H] | 464
aminomethyl: NCCOC(=O)C(O)c1ccccc1 | NCCOC(=O)C([O])c1ccccc1 + [H] | 465
cyano: N#CCOC(=O)C(O)c1ccccc1 | N#CCOC(=O)C([O])c1ccccc1 + [H] | 460
vinyl: C=CCOC(=O)C(O)c1ccccc1 | C=CCOC(=O)C([O])c1ccccc1 + [H] | 462

methyl: CCNS(=O)(=O)c1cccc(NC(C)=O)c1 | CC[NH] + CC(=O)Nc1cccc([S](=O)=O)c1 | 311
ethynyl: C#CCNS(=O)(=O)c1cccc(NC(C)=O)c1 | C#CC[NH] + CC(=O)Nc1cccc([S](=O)=O)c1 | 311
bromo: CC(=O)Nc1cccc(S(=O)(=O)NCBr)c1 | CC(=O)Nc1cccc([S](=O)=O)c1 + [NH]CBr | 309
hydroxy: CC(=O)Nc1cccc(S(=O)(=O)NCO)c1 | CC(=O)Nc1cccc([S](=O)=O)c1 + [NH]CO | 317
carboxy: CC(=O)Nc1cccc(S(=O)(=O)NCC(=O)O)c1 | CC(=O)Nc1cccc([S](=O)=O)c1 + [NH]CC(=O)O | 312
vinyl: C=CCNS(=O)(=O)c1cccc(NC(C)=O)c1 | C=CC[NH] + CC(=O)Nc1cccc([S](=O)=O)c1 | 313
methoxy: COCNS(=O)(=O)c1cccc(NC(C)=O)c1 | COC[NH] + CC(=O)Nc1cccc([S](=O)=O)c1 | 311
chloro: CC(=O)Nc1cccc(S(=O)(=O)NCCl)c1 | CC(=O)Nc1cccc([S](=O)=O)c1 + [NH]CCl | 310
H: CNS(=O)(=O)c1cccc(NC(C)=O)c1 | C[NH] + CC(=O)Nc1cccc([S](=O)=O)c1 | 311
formyl: CC(=O)Nc1cccc(S(=O)(=O)NCC=O)c1 | CC(=O)Nc1cccc([S](=O)=O)c1 + [NH]CC=O | 312
ethyl: CCCNS(=O)(=O)c1cccc(NC(C)=O)c1 | CCC[NH] + CC(=O)Nc1cccc([S](=O)=O)c1 | 311
mercapto: CC(=O)Nc1cccc(S(=O)(=O)NCS)c1 | CC(=O)Nc1cccc([S](=O)=O)c1 + [NH]CS | 304
aminomethyl: CC(=O)Nc1cccc(S(=O)(=O)NCCN)c1 | CC(=O)Nc1cccc([S](=O)=O)c1 + [NH]CCN | 322
methylthio: CSCNS(=O)(=O)c1cccc(NC(C)=O)c1 | CSC[NH] + CC(=O)Nc1cccc([S](=O)=O)c1 | 310
acetyl: CC(=O)CNS(=O)(=O)c1cccc(NC(C)=O)c1 | CC(=O)C[NH] + CC(=O)Nc1cccc([S](=O)=O)c1 | 322
isopropyl: CC(=O)Nc1cccc(S(=O)(=O)NCC(C)C)c1 | CC(=O)Nc1cccc([S](=O)=O)c1 + CC(C)C[NH] | 312
cyclopropyl: CC(=O)Nc1cccc(S(=O)(=O)NCC2CC2)c1 | CC(=O)Nc1cccc([S](=O)=O)c1 + [NH]CC1CC1 | 314
amino: CC(=O)Nc1cccc(S(=O)(=O)NCN)c1 | CC(=O)Nc1cccc([S](=O)=O)c1 + [NH]CN | 306
cyano: CC(=O)Nc1cccc(S(=O)(=O)NCC#N)c1 | CC(=O)Nc1cccc([S](=O)=O)c1 + N#CC[NH] | 311
dimethylamino: CC(=O)Nc1cccc(S(=O)(=O)NCN(C)C)c1 | CC(=O)Nc1cccc([S](=O)=O)c1 + CN(C)C[NH] | 312
carbamoyl: CC(=O)Nc1cccc(S(=O)(=O)NCC(N)=O)c1 | CC(=O)Nc1cccc([S](=O)=O)c1 + [NH]CC(N)=O | 306
nitro: CC(=O)Nc1cccc(S(=O)(=O)NC[N+](=O)[O-])c1 | CC(=O)Nc1cccc([S](=O)=O)c1 + [NH]C[N+](=O)[O-] | 308
hydroxymethyl: CC(=O)Nc1cccc(S(=O)(=O)NCCO)c1 | CC(=O)Nc1cccc([S](=O)=O)c1 + [NH]CCO | 313
fluoro: CC(=O)Nc1cccc(S(=O)(=O)NCF)c1 | CC(=O)Nc1cccc([S](=O)=O)c1 + [NH]CF | 309

**Loss of hydrogen from the alcohol**

substituent: molecule | product | reaction enthalpy (kJ/mol)
cyano: CCCC(O)CC#N | CCCC(=O)CC#N + [H][H] | 70
acetyl: CCCC(O)CC(C)=O | CCCC(=O)CC(C)=O + [H][H] | 69
dimethylamino: CCCC(O)CN(C)C | CCCC(=O)CN(C)C + [H][H] | 70
carboxy: CCCC(O)CC(=O)O | CCCC(=O)CC(=O)O + [H][H] | 74
aminomethyl: CCCC(O)CCN | CCCC(=O)CCN + [H][H] | 63
methoxycarbonyl: CCCC(O)CC(=O)OC | CCCC(=O)CC(=O)OC + [H][H] | 75
ethynyl: C#CCC(O)CCC | C#CCC(=O)CCC + [H][H] | 68
methyl: CCCC(O)CC | CCCC(=O)CC + [H][H] | 54
benzyl: CCCC(O)CCc1ccccc1 | CCCC(=O)CCc1ccccc1 + [H][H] | 53
cyclopropyl: CCCC(O)CC1CC1 | CCCC(=O)CC1CC1 + [H][H] | 61
ethyl: CCCC(O)CCC | CCCC(=O)CCC + [H][H] | 54
amino: CCCC(O)CN | CCCC(=O)CN + [H][H] | 65
vinyl: C=CCC(O)CCC | C=CCC(=O)CCC + [H][H] | 64
acetoxy: CCCC(O)COC(C)=O | CCCC(=O)COC(C)=O + [H][H] | 66
carbamoyl: CCCC(O)CC(N)=O | CCCC(=O)CC(N)=O + [H][H] | 63
methylsulfonyl: CCCC(O)CS(C)(=O)=O | CCCC(=O)CS(C)(=O)=O + [H][H] | 65
phenyl: CCCC(O)Cc1ccccc1 | CCCC(=O)Cc1ccccc1 + [H][H] | 60
H: CCCC(C)O | CCCC(C)=O + [H][H] | 55
methoxy: CCCC(O)COC | CCCC(=O)COC + [H][H] | 71
tert-butyl: CCCC(O)CC(C)(C)C | CCCC(=O)CC(C)(C)C + [H][H] | 50
bromo: CCCC(O)CBr | CCCC(=O)CBr + [H][H] | 74
formyl: CCCC(O)CC=O | CCCC(=O)CC=O + [H][H] | 71
methylthio: CCCC(O)CSC | CCCC(=O)CSC + [H][H] | 62
acetamido: CCCC(O)CNC(C)=O | CCCC(=O)CNC(C)=O + [H][H] | 59
chloro: CCCC(O)CCl | CCCC(=O)CCl + [H][H] | 75
nitro: CCCC(O)C[N+](=O)[O-] | CCCC(=O)C[N+](=O)[O-] + [H][H] | 79
mercapto: CCCC(O)CS | CCCC(=O)CS + [H][H] | 65
trifluoromethyl: CCCC(O)CC(F)(F)F | CCCC(=O)CC(F)(F)F + [H][H] | 71
isopropyl: CCCC(O)CC(C)C | CCCC(=O)CC(C)C + [H][H] | 51
fluoro: CCCC(O)CF | CCCC(=O)CF + [H][H] | 71